Conformers, calculated (gas phase, atoms numbered as in the SMILES, hydrogens last, from a machine-learned potential, ±0.4 kJ/mol)

O[C@H]1CSC[C@H](Nc2cccc3n[nH]nc23)C1:

conformer: shape, energy above the lowest (kJ/mol)
1: H18-O1-C2-C3 -41°; C5-C6-N7-C8 166°; C6-N7-C8-C9 -18°; O1 on C2 axial; N7 on C6 equatorial, 0.0
2: H18-O1-C2-C3 -45°; C5-C6-N7-C8 60°; C6-N7-C8-C9 -149°; O1 on C2 axial; N7 on C6 equatorial, 4.3
3: H18-O1-C2-C3 -44°; C5-C6-N7-C8 98°; C6-N7-C8-C9 158°; O1 on C2 axial; N7 on C6 equatorial, 7.5
4: H18-O1-C2-C3 178°; C5-C6-N7-C8 67°; C6-N7-C8-C9 20°; O1 on C2 axial; N7 on C6 equatorial, 9.5
5: H18-O1-C2-C3 -174°; C5-C6-N7-C8 112°; C6-N7-C8-C9 -142°; O1 on C2 equatorial; N7 on C6 axial, 11.8

O[C@H]1CSC[C@@H]2N[C@]12Cl:

1: H10-O1-C2-C3 -167°, 0.0
2: H10-O1-C2-C3 -175°, 7.4
3: H10-O1-C2-C3 -75°, 11.1
4: H10-O1-C2-C3 -79°, 16.6
5: H10-O1-C2-C3 66°, 19.0

O[C@H]1Cc2ncccc2N1:

1: H11-O1-C2-C3 -48°, 0.0
2: H11-O1-C2-C3 71°, 5.6
3: H11-O1-C2-C3 169°, 6.7